Calculated bonds broken and formed (isolated molecules, 298.15 K, bond dissociation enthalpies in kJ/mol, ±2 kJ/mol)

C(#CC1CCC1)CC1CC1 + chlorine (ClCl) -> ClCC#CC1CCC1 + chlorocyclopropane (ClC1CC1)
Broken: C-C in C(#CC1CCC1)CC1CC1 364.1, Cl-Cl in chlorine (ClCl) 242.0
Formed: C-Cl in ClCC#CC1CCC1 292.8, C-Cl in chlorocyclopropane (ClC1CC1) 383.8
ΔH = 606.1 - 676.6 = -70.5 kJ/mol

C(#CCc1ccccc1)CCc1ccccc1 + methane (C) -> CC#CCc1ccccc1 + ethylbenzene (CCc1ccccc1)
Broken: C-C in C(#CCc1ccccc1)CCc1ccccc1 524.4, C-H in methane (C) 438.0
Formed: C-C in CC#CCc1ccccc1 523.2, C-H in ethylbenzene (CCc1ccccc1) 425.8
ΔH = 962.4 - 949.0 = 13.4 kJ/mol

C=CCC#CCC#N + hydrogen bromide (Br) -> C=CBr + CC#CCC#N
Broken: C-C in C=CCC#CCC#N 375.7, Br-H in hydrogen bromide (Br) 364.7
Formed: C-Br in C=CBr 333.9, C-H in CC#CCC#N 384.5
ΔH = 740.4 - 718.4 = 22.0 kJ/mol

C=CCC#CCC(F)(F)F + ammonia (N) -> NF + C=CCC#CCC(F)F
Broken: F-C in C=CCC#CCC(F)(F)F 534.8, N-H in ammonia (N) 448.6
Formed: F-N in NF 291.8, C-H in C=CCC#CCC(F)F 429.2
ΔH = 983.4 - 721.0 = 262.4 kJ/mol

C=CCC#CCCN + hydrogen fluoride (F) -> NCCC#CF + propene (C=CC)
Broken: C-C in C=CCC#CCCN 458.2, F-H in hydrogen fluoride (F) 570.3
Formed: C-F in NCCC#CF 536.3, C-H in propene (C=CC) 365.6
ΔH = 1028.5 - 901.9 = 126.6 kJ/mol

C=CCC#CCF + hydrogen peroxide (OO) -> C=CCC#CO + OCF
Broken: C-C in C=CCC#CCF 514.6, O-O in hydrogen peroxide (OO) 209.5
Formed: C-O in C=CCC#CO 505.9, C-O in OCF 431.5
ΔH = 724.1 - 937.4 = -213.3 kJ/mol

C=CCC#CCN + chlorine (ClCl) -> NCC#CCl + C=CCCl
Broken: C-C in C=CCC#CCN 456.7, Cl-Cl in chlorine (ClCl) 242.0
Formed: C-Cl in NCC#CCl 457.0, C-Cl in C=CCCl 290.4
ΔH = 698.7 - 747.4 = -48.7 kJ/mol